## Enthalpies of isomers, computed (isolated molecules, 298.15 K, from a machine-learned potential, ±0.2 kcal/mol)

### C5H8F3NO

isomer,relative enthalpy (kcal/mol)
CN[C@@H]1C[C@H]1OC(F)(F)F,0.0
CN[C@@H]1C[C@@H]1OC(F)(F)F,2.3

### C10H13BO2

isomer,relative enthalpy (kcal/mol)
OB(O)[C@@H]1C[C@H]1Cc1ccccc1,0.0
OB(O)[C@@H]1C[C@@H]1Cc1ccccc1,0.6

### C8H10N2O4

isomer,relative enthalpy (kcal/mol)
O=C[C@@H](c1nnco1)[C@H](O)C[C@@H]1CO1,0.0
O=C[C@@H](c1nnco1)[C@H](O)C[C@H]1CO1,0.5
O=C[C@@H](c1nnco1)[C@@H](O)C[C@H]1CO1,0.5
O=C[C@@H](c1nnco1)[C@@H](O)C[C@@H]1CO1,0.7

### C10H9FO

isomer,relative enthalpy (kcal/mol)
O=C[C@@H]1C[C@H]1c1ccc(F)cc1,0.0
O=C[C@@H]1C[C@@H]1c1ccc(F)cc1,1.0